**Reaction energies (computed, gas phase, 298.15 K, from a machine-learned potential, ±3 kJ/mol)**

reaction	ΔH (kJ/mol)
CS(=O)CC(S)CC=O + O (water) -> CS(=O)CC(S)CC(O)O	-31.8
CS(=O)CC(S)CC=O + ClCl (chlorine) -> CS(=O)CC(S)C(Cl)C=O + Cl (hydrogen chloride)	-110.9
CS(=O)CC(S)CC=O + ClCl (chlorine) -> CS(=O)C(Cl)C(S)CC=O + Cl (hydrogen chloride)	-110.4
CS(=O)CC(S)CC=O + CN (methylamine) -> CN=CCC(S)CS(C)=O + O (water)	-14.5
O=C1NC(C(F)(F)F)C1B(O)O + C (methane) -> CC1NC(=O)C1B(O)O + FC(F)F (fluoroform)	22.0
O=C1NC(C(F)(F)F)C1B(O)O + ClCl (chlorine) -> O=C1NC(C(F)(F)F)C1(Cl)B(O)O + Cl (hydrogen chloride)	-97.1
O=C1NC(C(F)(F)F)C1B(O)O + ClCl (chlorine) -> O=C1NC(Cl)(C(F)(F)F)C1B(O)O + Cl (hydrogen chloride)	-110.2
CSCNC(=O)CF + ClCl (chlorine) -> CSC(Cl)NC(=O)CF + Cl (hydrogen chloride)	-113.9
CSCNC(=O)CF + C (methane) -> CCF + CSCNC=O	28.6
CSCNC(=O)CF + ClCl (chlorine) -> O=C(CF)NCSCCl + Cl (hydrogen chloride)	-111.2
CSCNC(=O)CF + C (methane) -> CF (fluoromethane) + CSCNC(C)=O	18.0